Distorted molecules, calculated positions (Å), relaxed positions (Å), forces (eV/Å, ±0.009) and work on the way back, half of force times distance (eV). Atoms in the order of the SMILES, hydrogens last

## O=C[C@H](Cl)/C=C/CO

15
positions, relaxed positions, forces, work
O 0.893 -3.368 -0.251 0.921 -3.361 -0.239 -0.364 0.622 -0.167 -0.004
C 0.138 -2.470 -0.575 0.124 -2.533 -0.588 1.135 -1.486 -0.028 0.039
C -0.553 -1.633 0.441 -0.610 -1.631 0.392 -1.355 2.405 -1.610 0.080
Cl -2.259 -1.621 -0.113 -2.323 -1.610 -0.102 -0.543 -0.200 -0.039 0.016
C -0.047 -0.190 0.443 0.037 -0.281 0.386 3.676 -2.586 0.929 0.246
C -0.571 0.898 -0.087 -0.502 0.841 -0.080 1.438 -2.085 0.896 0.112
C 0.202 2.101 -0.101 0.202 2.156 -0.085 0.112 3.476 0.156 0.097
O 1.518 1.994 0.418 1.502 2.007 0.451 0.473 0.969 0.297 0.007
H -0.100 -2.314 -1.635 -0.113 -2.347 -1.649 -0.073 0.380 0.022 -0.006
H -0.588 -2.125 1.359 -0.562 -2.085 1.378 0.401 -0.523 1.553 0.010
H 1.101 -0.235 0.768 1.046 -0.268 0.779 -2.626 0.600 -0.542 0.059
H -1.538 0.829 -0.451 -1.512 0.843 -0.470 -1.716 0.440 -0.761 -0.012
H 0.289 2.530 -1.096 0.243 2.532 -1.113 -0.288 -0.122 -0.402 0.010
H -0.408 2.853 0.472 -0.383 2.873 0.501 0.634 -0.317 -0.233 0.001
H 1.935 2.899 0.418 1.932 2.862 0.440 -0.904 -1.575 -0.072 0.030

Sum of the work: 0.686 eV. Energy above the relaxed shape: 0.694 eV

## C=CC[C@H]1C=C(C(C)C)C1

26
positions, relaxed positions, forces, work
C -0.442 2.827 -2.752 -0.442 2.827 -2.752 -0.002 -0.001 0.004 0.000
C -1.351 1.905 -2.439 -1.351 1.905 -2.439 0.011 0.025 -0.006 0.000
C -1.046 0.462 -2.192 -1.046 0.462 -2.192 0.005 -0.016 -0.027 0.000
C -1.359 0.051 -0.760 -1.359 0.051 -0.760 0.000 -0.004 0.000 0.000
C -0.916 -1.334 -0.335 -0.916 -1.334 -0.335 0.015 -0.073 -0.009 0.000
C -0.058 -0.889 0.595 -0.058 -0.889 0.595 -0.063 0.149 0.232 0.000
C 0.871 -1.527 1.569 0.871 -1.527 1.569 1.474 0.126 -1.206 0.000
C 0.680 -1.104 2.958 0.476 -1.167 3.001 -6.933 -2.171 1.198 0.801
C 2.312 -1.101 1.291 2.312 -1.101 1.291 0.425 -0.162 -0.859 0.000
C -0.363 0.576 0.324 -0.363 0.576 0.324 0.022 -0.005 0.017 0.000
H 0.602 2.565 -2.871 0.602 2.565 -2.871 -0.005 0.001 0.001 0.000
H -0.715 3.862 -2.901 -0.715 3.862 -2.901 0.002 -0.013 -0.001 0.000
H -2.387 2.206 -2.326 -2.387 2.206 -2.326 -0.007 -0.003 0.003 0.000
H 0.009 0.263 -2.398 0.009 0.263 -2.398 -0.008 0.000 0.002 0.000
H -1.633 -0.162 -2.874 -1.633 -0.162 -2.874 0.010 0.012 0.015 0.000
H -2.402 0.280 -0.523 -2.402 0.280 -0.523 0.011 -0.012 0.003 0.000
H -1.195 -2.324 -0.674 -1.195 -2.324 -0.674 -0.001 0.014 0.011 0.000
H 0.794 -2.610 1.444 0.794 -2.610 1.444 -0.044 0.038 0.216 0.000
H 1.145 -1.644 3.717 1.145 -1.644 3.717 1.494 -0.571 0.917 0.000
H 0.537 -0.088 3.152 0.537 -0.088 3.152 0.591 1.707 0.073 0.000
H -0.544 -1.480 3.219 -0.544 -1.480 3.219 2.942 0.961 -0.491 0.000
H 2.412 -0.018 1.382 2.412 -0.018 1.382 -0.030 -0.027 -0.003 0.000
H 2.996 -1.561 2.005 2.996 -1.561 2.005 -0.049 -0.006 -0.028 0.000
H 2.620 -1.385 0.286 2.620 -1.385 0.286 0.151 0.035 -0.063 0.000
H 0.459 1.166 -0.085 0.459 1.166 -0.085 -0.003 -0.004 -0.004 0.000
H -0.820 1.127 1.146 -0.820 1.127 1.146 -0.006 0.000 0.006 0.000

Sum of the work: 0.801 eV. Energy above the relaxed shape: 0.952 eV